**Dissociation curves of CP(C)CCO and methanol, CO, O···H, computed (gas phase, molecules kept rigid in the shapes that they have in contact, zero with the same shapes far apart, machine-learned potential, ±0.4 kJ/mol)**

distance (Å): energy (kJ/mol)
- 1.54: -7
- 1.74: -23
- 1.94: -26
- 2.14: -25
- 2.34: -21
- 2.64: -16
- 2.94: -11
- 3.44: -7
- 3.94: -4
- 4.94: -2
- 5.94: -1
- 7.94: 0